**Geometry (computed, gas phase, Å, at the energy minimum)**

34
C9H13N7O4S
N 1.000 -0.095 -0.351
C -3.980 -2.210 -0.353
H 2.533 -1.547 -0.137
H -1.449 0.596 -1.582
O -0.570 -1.773 -0.760
N -0.363 1.914 1.541
H 1.554 -1.211 1.303
H 2.341 0.620 -1.766
H -0.424 -0.674 0.985
H -3.545 0.708 -0.342
H -0.765 2.551 2.213
H 1.450 -0.833 -2.290
H 0.654 1.868 1.565
S -0.987 2.178 0.057
C -1.399 0.518 -0.495
C -2.932 -1.358 -0.271
O -0.002 2.689 -0.839
N -2.188 -3.415 -0.931
C 2.002 -0.768 0.418
C 4.336 0.243 0.626
H 4.880 -0.475 0.040
N 4.833 1.300 1.227
C -2.756 0.086 0.070
H 0.666 0.768 -2.230
O -2.221 2.872 0.253
N 3.778 1.898 1.834
H -2.753 0.237 1.152
C -1.844 -2.187 -0.653
H -5.036 -2.103 -0.179
C 1.379 0.111 -1.744
N 3.017 0.186 0.853
O -3.572 -3.429 -0.739
C -0.327 -0.504 -0.090
N 2.689 1.240 1.617

Structure: CN(Cn1cnnn1)[C@@H]1Oc2nocc2C[C@H]1S(N)(=O)=O

15
C6H5F2NS
H 0.113 2.381 -2.014
H 2.594 -0.774 -0.504
C 0.279 1.523 -1.377
C 1.499 0.860 -1.368
H 2.308 1.194 -2.001
C 1.657 -0.234 -0.536
C -0.592 0.093 0.189
S 0.892 -2.046 1.292
F -2.287 -1.468 0.714
H -2.609 0.504 0.773
C -1.825 -0.216 0.990
F -1.564 -0.193 2.327
C 0.595 -0.646 0.271
N -0.745 1.149 -0.613
H -0.313 -2.127 1.857

Structure: FC(F)c1ncccc1S

13
C4H5FO2S
H -1.462 0.320 -0.518
C 0.572 0.293 -1.158
C -0.184 0.204 1.224
F 0.146 -1.726 2.510
H 1.300 0.192 -3.332
C -0.502 0.702 -0.171
H -0.874 0.624 1.957
C -0.293 -1.286 1.314
H -0.562 1.791 -0.184
S 0.133 0.634 -2.849
O -0.719 -2.042 0.511
O 1.623 -0.192 -0.833
H 0.822 0.486 1.528

Structure: O=C(F)CCC(=O)S

19
C8H9NO
H -0.868 0.051 3.328
H 1.824 2.921 -2.521
C 0.028 0.133 1.383
C 0.040 -0.392 0.092
H 1.964 1.370 -3.032
N 1.366 2.021 -2.542
H -2.428 -2.693 0.436
C -0.868 -0.356 2.326
H -0.828 -1.834 -1.238
H -2.453 -1.750 2.723
C -0.845 -1.416 -0.240
H 0.482 2.254 -0.658
C 1.077 1.562 -1.241
C -1.744 -1.900 0.702
C -1.758 -1.370 1.988
H 0.737 0.908 1.641
H 1.205 -0.550 -1.742
O 2.099 0.902 -0.471
C 0.970 0.139 -0.935

Structure: N[C@@H]1O[C@H]1c1ccccc1